## Computed bond dissociation enthalpies of COc1ccc(C(N)=O)nc1 (gas phase, 298.15 K, machine-learned potential, ±0.5 kcal/mol)

bond	radicals formed	bond dissociation enthalpy (kcal/mol)
C-O	[CH3] + NC(=O)c1ccc([O])cn1	66.7
C-H	[CH2]Oc1ccc(C(N)=O)nc1 + [H]	98.3
C-C	COc1cc[c]nc1 + N[C]=O	101.4
C-O	C[O] + NC(=O)c1cc[c]cn1	102.7
C-N	COc1ccc([C]=O)nc1 + [NH2]	104.4
C-H	COc1[c]nc(C(N)=O)cc1 + [H]	106.7
C-H	COc1[c]cc(C(N)=O)nc1 + [H]	112.3
C-H	COc1c[c]c(C(N)=O)nc1 + [H]	115.1
N-H	COc1ccc(C([NH])=O)nc1 + [H]	115.9